One bond to hydrogen stretched or pressed: calculated positions (Å) and forces (eV/Å, ±0.009); atoms in the order of the SMILES, hydrogens last

| molecule | bond | relaxed length (Å) | length (Å) | force on H, away from its neighbour (eV/Å) | energy above the relaxed shape (eV) |
| --- | --- | --- | --- | --- | --- |
| CP(C)[C@@H]1NC(=O)[C@H]1O | C1–H10 | 1.09 | 1.21 | -2.66 | 0.16 |
| O=C(O)[C@@H](N[C@H]1CO1)[C@H]1CO1 | C4–H13 | 1.09 | 1.01 | 3.62 | 0.14 |
| CC#CC[C@@H](O)[C@@H](O)C(=O)O | C4–H15 | 1.09 | 1.31 | -3.85 | 0.51 |

**CP(C)[C@@H]1NC(=O)[C@H]1O**

atom x y z Fx Fy Fz
C1 2.03 -1.48 0.05 0.54 -2.19 0.81
P2 0.25 -1.48 -0.38 0.01 -0.07 0.03
C3 -0.47 -1.47 1.31 0.01 0.02 0.00
C4 0.09 0.31 -0.82 0.02 0.02 0.03
N5 0.41 1.33 0.21 0.06 -0.01 0.01
C6 -0.80 1.96 0.14 -0.04 0.03 0.00
O7 -1.24 2.97 0.64 0.01 -0.01 0.00
C8 -1.34 0.91 -0.85 -0.02 -0.02 -0.02
O9 -1.70 1.42 -2.10 0.01 0.00 0.01
H10 2.34 -2.57 0.46 -0.66 2.41 -0.90
H11 2.63 -1.28 -0.84 0.04 -0.09 0.01
H12 2.27 -0.74 0.82 0.03 -0.07 0.05
H13 -0.24 -2.43 1.77 0.00 0.00 0.00
H14 -1.55 -1.37 1.26 -0.01 0.00 0.00
H15 -0.06 -0.67 1.92 -0.01 -0.02 -0.01
H16 0.59 0.50 -1.77 0.00 0.00 -0.01
H17 1.28 1.63 0.61 -0.02 0.00 0.00
H18 -2.11 0.26 -0.43 0.01 0.01 0.00
H19 -2.36 2.10 -1.97 0.00 -0.01 0.01

**O=C(O)[C@@H](N[C@H]1CO1)[C@H]1CO1**

atom x y z Fx Fy Fz
O1 -0.98 -1.50 1.76 -0.04 0.04 -0.03
C2 -1.46 -0.75 0.95 0.03 -0.14 0.04
O3 -2.78 -0.51 0.86 0.03 0.02 -0.02
C4 -0.68 0.03 -0.10 0.97 -3.23 -0.15
N5 0.75 -0.02 0.11 0.04 -0.09 0.00
C6 1.17 0.69 1.27 0.00 0.02 -0.01
C7 2.46 1.35 1.25 0.01 -0.01 -0.01
O8 1.25 2.09 1.10 0.00 0.00 0.00
C9 -1.06 -0.51 -1.46 0.04 -0.10 0.00
C10 -0.13 -0.45 -2.58 0.01 0.01 -0.01
O11 -0.34 -1.67 -1.87 -0.02 0.01 -0.01
H12 -3.21 -1.06 1.54 0.00 -0.01 0.02
H13 -0.98 0.99 -0.05 -1.08 3.45 0.17
H14 1.05 -0.99 0.15 0.01 0.02 0.00
H15 0.74 0.39 2.22 0.00 0.00 0.00
H16 3.05 1.27 0.35 -0.01 0.00 0.02
H17 2.99 1.53 2.17 0.00 0.00 0.00
H18 -2.12 -0.54 -1.66 -0.01 0.01 0.00
H19 -0.52 -0.44 -3.59 0.01 0.00 0.01
H20 0.85 0.00 -2.43 0.00 0.00 0.00

**CC#CC[C@@H](O)[C@@H](O)C(=O)O**

atom x y z Fx Fy Fz
C1 3.01 0.14 -2.89 0.01 0.02 0.01
C2 2.24 -0.17 -1.69 0.02 0.00 -0.03
C3 1.64 -0.44 -0.68 -0.14 -0.19 0.14
C4 0.83 -0.71 0.51 -0.74 -3.12 0.01
C5 -0.45 0.11 0.45 -0.07 -0.32 -0.07
O6 -1.17 -0.15 -0.76 0.02 0.05 0.01
C7 -1.40 -0.26 1.58 0.00 0.05 0.05
O8 -0.73 -0.17 2.80 0.00 0.00 -0.01
C9 -2.64 0.64 1.63 0.01 0.00 0.00
O10 -2.99 1.13 2.67 -0.01 0.01 0.02
O11 -3.30 0.83 0.49 0.00 -0.01 -0.03
H12 4.03 0.42 -2.63 -0.02 -0.01 0.00
H13 2.56 0.96 -3.44 0.00 0.00 0.00
H14 3.05 -0.73 -3.55 0.00 0.00 0.01
H15 0.51 -1.98 0.55 0.91 3.74 -0.11
H16 1.37 -0.47 1.42 -0.04 -0.20 0.02
H17 -0.20 1.17 0.51 0.05 0.00 0.01
H18 -0.55 -0.04 -1.49 -0.01 -0.01 0.01
H19 -1.75 -1.28 1.39 0.01 -0.02 -0.01
H20 -1.32 0.32 3.39 0.00 -0.01 -0.01
H21 -2.78 0.45 -0.24 -0.01 0.01 0.02